Conformers, calculated (gas phase, atoms numbered as in the SMILES, hydrogens last, ±0.004 eV):

**C/N=C(\CSC)Cc1ccccc1**

conformer	shape	relative energy (eV)
1	N2-C3-C4-S5 114°; C3-C4-S5-C6 -62°; N2-C3-C7-C8 116°; C3-C7-C8-C9 -71°	0.000
2	N2-C3-C4-S5 -112°; C3-C4-S5-C6 62°; N2-C3-C7-C8 -113°; C3-C7-C8-C9 -113°	0.006
3	N2-C3-C4-S5 -91°; C3-C4-S5-C6 -173°; N2-C3-C7-C8 -112°; C3-C7-C8-C9 -114°	0.039
4	N2-C3-C4-S5 -92°; C3-C4-S5-C6 -171°; N2-C3-C7-C8 -114°; C3-C7-C8-C9 66°	0.040

**C/N=C(/CSC)P(C)C**

conformer	shape	relative energy (eV)
1	N2-C3-C4-S5 -100°; C3-C4-S5-C6 66°; N2-C3-P7-C8 179°	0.000
2	N2-C3-C4-S5 104°; C3-C4-S5-C6 -68°; N2-C3-P7-C8 172°	0.014
3	N2-C3-C4-S5 -97°; C3-C4-S5-C6 -166°; N2-C3-P7-C8 180°	0.100
4	N2-C3-C4-S5 -102°; C3-C4-S5-C6 -161°; N2-C3-P7-C8 -71°	0.121